Electron affinities of radicals, computed (isolated molecules, 298.15 K, from a machine-learned potential, ±2 kJ/mol)

radical: anion, electron affinity (kJ/mol)
C=Cc1cccc(C=CCC[O])c1: C=Cc1cccc(C=CCC[O-])c1, 216.4